Computed electron affinities of radicals (gas phase, 298.15 K, machine-learned potential, ±0.5 kcal/mol)

radical	anion	electron affinity (kcal/mol)
[NH]CNC(=O)CCN	[NH-]CNC(=O)CCN	33.4
O=C(O)[C]1C=CC=CC=C1	O=C(O)[C-]1C=CC=CC=C1	34.7
O=C(O)[C]1CC(C(F)(F)F)CO1	O=C(O)[C-]1CC(C(F)(F)F)CO1	35.4
NC[CH]C(=O)NCN	NC[CH-]C(=O)NCN	37.9
CC[C](Cl)C(=O)O	CC[C-](Cl)C(=O)O	43.3
C[N]c1n[nH]cc1C(=O)c1cc2c(o1)CCC(Cl)C2	C[N-]c1n[nH]cc1C(=O)c1cc2c(o1)CCC(Cl)C2	49.9
NCCC(=O)[N]CN	NCCC(=O)[N-]CN	67.9
[O]C(=O)C1C=CC=CC=C1	O=C([O-])C1C=CC=CC=C1	84.3
CCC(Cl)C([O])=O	CCC(Cl)C(=O)[O-]	87.6